Reaction energies, calculated (gas phase, 298.15 K, ±3 kJ/mol)

reaction,type,heat of reaction (kJ/mol),Gibbs energy of reaction (kJ/mol),log10 K
CC(C)c1cccnc1F + O[N+](=O)[O-] ⇌ CC(C)c1cc([N+](=O)[O-])cnc1F + O,nitration of the aromatic ring with nitric acid,-118,-112,19.7
CC(C)c1cccnc1F + ClCl ⇌ CC(C)c1cc(Cl)cnc1F + Cl,chlorination of the aromatic ring,-116,-114,20.1
CC(C)c1cccnc1F + ClCl ⇌ CC(C)(Cl)c1cccnc1F + Cl,chlorination of a saturated carbon,-127,-122,21.3
CC(C)c1cccnc1F + C ⇌ CCC + Cc1cccnc1F,exchange of groups with methane,13,4,-0.6
CC(C)c1cccnc1[N+](=O)[O-] + O[N+](=O)[O-] ⇌ CC(C)c1c([N+](=O)[O-])ccnc1[N+](=O)[O-] + O,nitration of the aromatic ring with nitric acid,-89,-82,14.4
CC(C)c1cccnc1[N+](=O)[O-] + C ⇌ CC + CCc1cccnc1[N+](=O)[O-],exchange of groups with methane,14,11,-1.9
CC(C)c1cccnc1[N+](=O)[O-] + C ⇌ CCC + Cc1cccnc1[N+](=O)[O-],exchange of groups with methane,14,6,-1.1
CC(C)c1cccnc1[N+](=O)[O-] + ClCl ⇌ CC(C)c1ccc(Cl)nc1[N+](=O)[O-] + Cl,chlorination of the aromatic ring,-123,-120,21.1
CC(C)c1ncccc1C(C)(C)C + C ⇌ CC + CC(C)c1cccnc1C(C)C,exchange of groups with methane,2,-5,0.9
CC(C)c1ncccc1C(C)(C)C + ClCl ⇌ CC(CCl)c1ncccc1C(C)(C)C + Cl,chlorination of a saturated carbon,-124,-120,21.1
CC(C)c1ncccc1C(C)(C)C + ClCl ⇌ CC(C)c1ncccc1C(C)(C)CCl + Cl,chlorination of a saturated carbon,-119,-116,20.4
CC(C)c1ncccc1C(C)(C)C + O[N+](=O)[O-] ⇌ CC(C)c1ncc([N+](=O)[O-])cc1C(C)(C)C + O,nitration of the aromatic ring with nitric acid,-126,-120,21.0
CC(C)c1ncccc1C(F)(F)F + O[N+](=O)[O-] ⇌ CC(C)c1ncc([N+](=O)[O-])cc1C(F)(F)F + O,nitration of the aromatic ring with nitric acid,-114,-108,18.9
CC(C)c1ncccc1C(F)(F)F + ClCl ⇌ CC(C)(Cl)c1ncccc1C(F)(F)F + Cl,chlorination of a saturated carbon,-98,-92,16.1
CC(C)c1ncccc1C(F)(F)F + C ⇌ CC + CCc1ncccc1C(F)(F)F,exchange of groups with methane,16,11,-2.0
CC(C)c1ncccc1C(F)(F)F + C ⇌ Cc1cccnc1C(C)C + FC(F)F,exchange of groups with methane,17,8,-1.5
CC(C)c1ncccc1C=O + ClCl ⇌ CC(C)(Cl)c1ncccc1C=O + Cl,chlorination of a saturated carbon,-121,-114,19.9
CC(C)c1ncccc1C=O + NO ⇌ CC(C)c1ncccc1C=NO + O,oxime formation,-55,-49,8.7
CC(C)c1ncccc1C=O + CO ⇌ COC(O)c1cccnc1C(C)C,addition of methanol to the carbonyl group,-42,13,-2.3
CC(C)c1ncccc1C=O + O ⇌ CC(C)c1ncccc1C(O)O,hydration of the carbonyl group,-21,28,-4.9
CC(C)c1ncccc1CO + ClCl ⇌ CC(CCl)c1ncccc1CO + Cl,chlorination of a saturated carbon,-124,-120,21.1
CC(C)c1ncccc1CO ⇌ CC(C)c1ncccc1C=O + [H][H],loss of hydrogen from the alcohol,66,29,-5.1
CC(C)c1ncccc1CO + O[N+](=O)[O-] ⇌ CC(C)c1nccc([N+](=O)[O-])c1CO + O,nitration of the aromatic ring with nitric acid,-115,-107,18.7
CC(C)c1ncccc1CO + ClCl ⇌ CC(C)c1nc(Cl)ccc1CO + Cl,chlorination of the aromatic ring,-131,-129,22.6
CC(C)c1ncccc1Cl + O[N+](=O)[O-] ⇌ CC(C)c1nccc([N+](=O)[O-])c1Cl + O,nitration of the aromatic ring with nitric acid,-92,-86,15.1
CC(C)c1ncccc1Cl + ClCl ⇌ CC(C)c1ncc(Cl)cc1Cl + Cl,chlorination of the aromatic ring,-117,-115,20.2
CC(C)c1ncccc1Cl + O[N+](=O)[O-] ⇌ CC(C)c1nc([N+](=O)[O-])ccc1Cl + O,nitration of the aromatic ring with nitric acid,-120,-115,20.1
CC(C)c1ncccc1Cl + C ⇌ CC + CCc1ncccc1Cl,exchange of groups with methane,15,11,-1.9
CC(C)c1ncccc1F + C ⇌ CC + CCc1ncccc1F,exchange of groups with methane,16,11,-2.0
CC(C)c1ncccc1F + ClCl ⇌ CC(CCl)c1ncccc1F + Cl,chlorination of a saturated carbon,-122,-119,20.9
CC(C)c1ncccc1F + C ⇌ CCC + Cc1ncccc1F,exchange of groups with methane,15,6,-1.0
CC(C)c1ncccc1F + O[N+](=O)[O-] ⇌ CC(C)c1nc([N+](=O)[O-])ccc1F + O,nitration of the aromatic ring with nitric acid,-121,-115,20.1